Effects of one substituent, computed (gas phase, 298.15 K, ±3 kJ/mol):

Bond dissociation enthalpy

{"substituent": "isopropyl", "molecule": "CC(C)C(N)NC(=O)c1ccccc1", "product": "CC(C)C(N)NC(=O)c1[c]cccc1 + [H]", "bond_dissociation_enthalpy_kj_per_mol": 462.9}
{"substituent": "hydroxymethyl", "molecule": "NC(CO)NC(=O)c1ccccc1", "product": "NC(CO)NC(=O)c1[c]cccc1 + [H]", "bond_dissociation_enthalpy_kj_per_mol": 463.3}
{"substituent": "cyano", "molecule": "N#CC(N)NC(=O)c1ccccc1", "product": "N#CC(N)NC(=O)c1[c]cccc1 + [H]", "bond_dissociation_enthalpy_kj_per_mol": 464.6}
{"substituent": "trifluoromethyl", "molecule": "NC(NC(=O)c1ccccc1)C(F)(F)F", "product": "NC(NC(=O)c1[c]cccc1)C(F)(F)F + [H]", "bond_dissociation_enthalpy_kj_per_mol": 464.6}
{"substituent": "formyl", "molecule": "NC(C=O)NC(=O)c1ccccc1", "product": "NC(C=O)NC(=O)c1[c]cccc1 + [H]", "bond_dissociation_enthalpy_kj_per_mol": 465.3}

{"substituent": "isopropyl", "molecule": "CC(C)C1CCN(Br)CC1", "product": "CC(C)C1[CH]CN(Br)CC1 + [H]", "bond_dissociation_enthalpy_kj_per_mol": 417.3}
{"substituent": "benzyl", "molecule": "BrN1CCC(Cc2ccccc2)CC1", "product": "BrN1C[CH]C(Cc2ccccc2)CC1 + [H]", "bond_dissociation_enthalpy_kj_per_mol": 420.9}
{"substituent": "methoxy", "molecule": "COC1CCN(Br)CC1", "product": "COC1[CH]CN(Br)CC1 + [H]", "bond_dissociation_enthalpy_kj_per_mol": 421.4}
{"substituent": "hydroxy", "molecule": "OC1CCN(Br)CC1", "product": "OC1[CH]CN(Br)CC1 + [H]", "bond_dissociation_enthalpy_kj_per_mol": 422.5}
{"substituent": "nitro", "molecule": "O=[N+]([O-])C1CCN(Br)CC1", "product": "O=[N+]([O-])C1[CH]CN(Br)CC1 + [H]", "bond_dissociation_enthalpy_kj_per_mol": 422.8}

Proton affinity

{"substituent": "carboxy", "molecule": "O=C(O)c1ccnc(Cc2ccccc2)n1", "product": "O=C(O)c1cc[nH+]c(Cc2ccccc2)n1", "proton_affinity_kj_per_mol": 908.9}
{"substituent": "acetoxy", "molecule": "CC(=O)Oc1ccnc(Cc2ccccc2)n1", "product": "CC(=O)Oc1cc[nH+]c(Cc2ccccc2)n1", "proton_affinity_kj_per_mol": 951.0}
{"substituent": "isopropyl", "molecule": "CC(C)c1ccnc(Cc2ccccc2)n1", "product": "CC(C)c1cc[nH+]c(Cc2ccccc2)n1", "proton_affinity_kj_per_mol": 958.1}
{"substituent": "cyclopropyl", "molecule": "c1ccc(Cc2nccc(C3CC3)n2)cc1", "product": "c1ccc(Cc2nc(C3CC3)cc[nH+]2)cc1", "proton_affinity_kj_per_mol": 966.9}
{"substituent": "acetamido", "molecule": "CC(=O)Nc1ccnc(Cc2ccccc2)n1", "product": "CC(=O)Nc1cc[nH+]c(Cc2ccccc2)n1", "proton_affinity_kj_per_mol": 970.1}